Enthalpies of homolysis, calculated (isolated molecules, 298.15 K, some bonds left out, from a machine-learned potential, ±0.6 kcal/mol)

Cc1ccc(N(C)C)c([Si](C)(C)C)c1

bond	radicals formed	enthalpy of homolysis (kcal/mol)
C-C	methyl radical ([CH3]) + CN(C)c1cc[c]cc1[Si](C)(C)C	103.0
C-N	Cc1cc[c]c([Si](C)(C)C)c1 + C[N]C	92.2
C-N	C[N]c1ccc(C)cc1[Si](C)(C)C + methyl radical ([CH3])	66.5
C-Si	Cc1c[c]c(N(C)C)cc1 + C[Si](C)C	101.4
C-Si	Cc1ccc(N(C)C)c([Si](C)C)c1 + methyl radical ([CH3])	91.5
C-H	[CH2]c1ccc(N(C)C)c([Si](C)(C)C)c1 + hydrogen atom ([H])	89.4
C-H	Cc1[c]cc(N(C)C)c([Si](C)(C)C)c1 + hydrogen atom ([H])	111.7
C-H	Cc1c[c]c(N(C)C)c([Si](C)(C)C)c1 + hydrogen atom ([H])	111.7
C-H	[CH2]N(C)c1ccc(C)cc1[Si](C)(C)C + hydrogen atom ([H])	92.3
C-H	[CH2][Si](C)(C)c1cc(C)ccc1N(C)C + hydrogen atom ([H])	101.0
C-H	Cc1[c]c([Si](C)(C)C)c(N(C)C)cc1 + hydrogen atom ([H])	110.5

Cc1ccc(NC(=O)CN=Cc2ccncc2)c([N+](=O)[O-])c1Cl

bond	radicals formed	enthalpy of homolysis (kcal/mol)
C-C	methyl radical ([CH3]) + O=C(CN=Cc1ccncc1)Nc1cc[c]c(Cl)c1[N+](=O)[O-]	106.8
C-N	Cc1cc[c]c([N+](=O)[O-])c1Cl + [NH]C(=O)CN=Cc1ccncc1	118.1
C-N	Cc1ccc([NH])c([N+](=O)[O-])c1Cl + O=[C]CN=Cc1ccncc1	90.1
C-C	Cc1ccc(N[C]=O)c([N+](=O)[O-])c1Cl + [CH2]N=Cc1ccncc1	74.9
C-N	[CH2]C(=O)Nc1ccc(C)c(Cl)c1[N+](=O)[O-] + [N]=Cc1ccncc1	76.0
C-C	[CH]=NCC(=O)Nc1ccc(C)c(Cl)c1[N+](=O)[O-] + [c]1ccncc1	107.1
C-Cl	Cc1[c]c([N+](=O)[O-])c(NC(=O)CN=Cc2ccncc2)cc1 + chlorine atom ([Cl])	92.7
C-H	[CH2]c1ccc(NC(=O)CN=Cc2ccncc2)c([N+](=O)[O-])c1Cl + hydrogen atom ([H])	89.9
C-H	Cc1[c]cc(NC(=O)CN=Cc2ccncc2)c([N+](=O)[O-])c1Cl + hydrogen atom ([H])	112.9
C-H	Cc1c[c]c(NC(=O)CN=Cc2ccncc2)c([N+](=O)[O-])c1Cl + hydrogen atom ([H])	114.0
N-H	Cc1ccc([N]C(=O)CN=Cc2ccncc2)c([N+](=O)[O-])c1Cl + hydrogen atom ([H])	104.6
C-H	Cc1ccc(NC(=O)[CH]N=Cc2ccncc2)c([N+](=O)[O-])c1Cl + hydrogen atom ([H])	79.7
C-H	Cc1ccc(NC(=O)CN=[C]c2ccncc2)c([N+](=O)[O-])c1Cl + hydrogen atom ([H])	99.3
C-H	Cc1ccc(NC(=O)CN=Cc2[c]cncc2)c([N+](=O)[O-])c1Cl + hydrogen atom ([H])	113.5
C-H	Cc1ccc(NC(=O)CN=Cc2c[c]ncc2)c([N+](=O)[O-])c1Cl + hydrogen atom ([H])	107.4

Cc1ccc(NN)c(COC(F)(F)F)c1

bond	radicals formed	enthalpy of homolysis (kcal/mol)
C-C	methyl radical ([CH3]) + NNc1cc[c]cc1COC(F)(F)F	104.2
C-N	Cc1cc[c]c(COC(F)(F)F)c1 + [NH]N	85.7
N-N	Cc1ccc([NH])c(COC(F)(F)F)c1 + amino radical ([NH2])	52.4
C-C	Cc1c[c]c(NN)cc1 + [CH2]OC(F)(F)F	104.0
C-O	[CH2]c1cc(C)ccc1NN + [O]C(F)(F)F	86.1
C-O	Cc1ccc(NN)c(C[O])c1 + F[C](F)F	104.8
C-F	Cc1ccc(NN)c(CO[C](F)F)c1 + fluorine atom ([F])	128.3
C-H	[CH2]c1ccc(NN)c(COC(F)(F)F)c1 + hydrogen atom ([H])	88.7
C-H	Cc1[c]cc(NN)c(COC(F)(F)F)c1 + hydrogen atom ([H])	112.5
C-H	Cc1c[c]c(NN)c(COC(F)(F)F)c1 + hydrogen atom ([H])	112.5
N-H	Cc1ccc([N]N)c(COC(F)(F)F)c1 + hydrogen atom ([H])	75.8
N-H	Cc1ccc(N[NH])c(COC(F)(F)F)c1 + hydrogen atom ([H])	80.8
C-H	Cc1ccc(NN)c([CH]OC(F)(F)F)c1 + hydrogen atom ([H])	89.3
C-H	Cc1[c]c(COC(F)(F)F)c(NN)cc1 + hydrogen atom ([H])	112.5

Cc1ccc(NN)cc1C(O)c1cncnc1F

bond	radicals formed	enthalpy of homolysis (kcal/mol)
C-C	methyl radical ([CH3]) + NNc1cc[c]c(C(O)c2cncnc2F)c1	103.2
C-N	Cc1cc[c]cc1C(O)c1cncnc1F + [NH]N	84.0
N-N	Cc1ccc([NH])cc1C(O)c1cncnc1F + amino radical ([NH2])	53.5
C-C	Cc1[c]cc(NN)cc1 + O[CH]c1cncnc1F	86.2
C-O	Cc1ccc(NN)cc1[CH]c1cncnc1F + hydroxyl radical ([OH])	76.7
C-C	Cc1ccc(NN)cc1[CH]O + Fc1[c]cncn1	91.1
C-F	Cc1ccc(NN)cc1C(O)c1[c]ncnc1 + fluorine atom ([F])	125.3
C-H	[CH2]c1ccc(NN)cc1C(O)c1cncnc1F + hydrogen atom ([H])	88.6
C-H	Cc1[c]cc(NN)cc1C(O)c1cncnc1F + hydrogen atom ([H])	111.9
C-H	Cc1c[c]c(NN)cc1C(O)c1cncnc1F + hydrogen atom ([H])	113.0
N-H	Cc1ccc([N]N)cc1C(O)c1cncnc1F + hydrogen atom ([H])	75.4
N-H	Cc1ccc(N[NH])cc1C(O)c1cncnc1F + hydrogen atom ([H])	79.2
C-H	Cc1ccc(NN)[c]c1C(O)c1cncnc1F + hydrogen atom ([H])	113.3
C-H	Cc1ccc(NN)cc1[C](O)c1cncnc1F + hydrogen atom ([H])	80.6
O-H	Cc1ccc(NN)cc1C([O])c1cncnc1F + hydrogen atom ([H])	105.8
C-H	Cc1ccc(NN)cc1C(O)c1[c]ncnc1F + hydrogen atom ([H])	108.8
C-H	Cc1ccc(NN)cc1C(O)c1cn[c]nc1F + hydrogen atom ([H])	109.6